Geometry (calculated, gas phase, Å, at the energy minimum)

26
C9H14N2O
H 4.63 -1.05 -1.27
H 2.79 -2.27 -0.14
N 3.43 0.39 -2.09
H -2.53 2.68 0.93
C 1.27 -0.93 -0.87
H -0.54 -0.73 2.12
H 0.08 0.63 -1.75
H -2.82 -0.51 2.64
C -2.97 0.24 1.87
C 2.18 0.84 -2.21
H -3.67 0.98 2.24
H 0.46 -2.22 0.63
H -0.88 2.38 0.37
O -0.96 -0.81 0.11
C 1.08 0.22 -1.63
C 0.11 -1.65 -0.24
H -0.29 -2.37 -0.96
H -3.41 -0.25 0.99
N -1.70 0.88 1.57
H 2.05 1.73 -2.81
C 3.61 -0.71 -1.36
C -0.66 -0.04 1.28
H -2.24 1.53 -0.39
H 0.27 0.51 1.13
C -1.85 1.91 0.56
C 2.58 -1.39 -0.73

Structure: CN(C)COCc1ccncc1

18
C5H8O5
C -0.49 0.91 0.73
O -1.13 0.75 1.89
C 0.83 0.16 0.76
H 0.09 -0.05 -1.72
C -2.40 1.42 1.97
O -0.91 1.55 -0.19
O 1.61 0.40 -0.38
C 1.42 -1.71 -1.56
H -3.06 1.06 1.20
H 1.70 0.23 -2.38
C 1.16 -0.22 -1.55
H -2.79 1.18 2.96
H 1.39 0.49 1.62
O 1.85 -2.36 -0.65
H -2.26 2.49 1.86
H 0.62 -0.91 0.89
O 1.09 -2.23 -2.76
H 1.27 -3.18 -2.70

Structure: COC(=O)COCC(=O)O

21
C6H10O5
O -2.80 -0.44 0.92
H -1.85 1.83 0.25
C 4.03 0.21 0.27
H -4.26 -1.57 -0.03
H 1.09 0.72 -2.26
O -1.93 -0.99 -1.08
C -1.16 1.00 0.07
O -0.40 1.34 -1.06
C 0.71 0.51 -1.26
H -0.55 0.88 0.96
H 0.45 -0.55 -1.23
H 4.80 -0.45 -0.11
H -2.99 -2.50 0.77
C -3.61 -1.62 0.84
H 4.37 1.24 0.26
O 1.78 1.51 0.67
H -4.20 -1.63 1.75
O 2.91 0.05 -0.61
C -1.99 -0.25 -0.14
C 1.83 0.77 -0.28
H 3.75 -0.06 1.29

Structure: COC(=O)COCC(=O)OC

27
C8H16O3
H -2.39 -1.75 -1.74
C 0.69 1.79 0.48
C -0.34 -1.12 -1.51
O -0.59 0.70 2.23
H -0.59 0.52 -2.90
H -0.35 -3.16 -2.24
H -1.89 -1.56 -0.06
O 0.02 1.02 -0.47
O 0.95 2.25 2.76
C 0.49 -0.32 -0.52
H 1.55 -0.32 -0.83
H 1.25 2.74 4.69
C 0.22 -2.54 -1.53
H 0.81 -0.50 -3.25
H 0.76 1.04 4.43
H -0.44 2.33 4.29
H -2.21 -0.14 -1.04
C 0.60 2.07 4.13
H 1.77 1.67 0.42
C -1.80 -1.14 -1.06
C 0.25 1.49 1.90
H 0.14 -3.01 -0.55
H 0.46 2.84 0.28
H 0.42 -0.78 0.47
H -0.82 -1.08 -3.62
H 1.26 -2.55 -1.84
C -0.23 -0.50 -2.90

Structure: COC(=O)COCC(C)(C)C

24
C7H14O3
H 1.39 -0.69 2.17
H -2.24 1.20 1.18
H 0.39 -0.45 -0.72
O 0.35 2.02 -0.29
C 0.65 -2.07 0.67
H -1.87 4.62 -1.66
H 1.80 -3.81 0.13
H 1.83 -2.54 -1.08
C -0.22 -1.04 -0.03
H -1.01 -1.54 -0.60
H -0.44 4.49 -0.60
C -0.85 1.93 -0.23
H -2.30 0.38 -0.37
C 1.19 -3.05 -0.35
O -0.82 -0.20 0.95
H -0.45 3.67 -2.17
H 0.39 -3.55 -0.90
C -1.06 3.98 -1.32
C 1.78 -1.39 1.44
H 2.43 -0.84 0.76
C -1.63 0.78 0.39
H 2.38 -2.13 1.96
O -1.70 2.84 -0.72
H 0.01 -2.60 1.38

Structure: COC(=O)COCC(C)C

18
C5H7F3O3
C -1.23 3.04 -1.00
C 0.10 -1.63 1.01
H 0.24 -0.45 -2.03
C -0.70 0.80 -0.59
H 1.27 -0.00 -0.68
O -0.11 -1.54 -0.38
F 1.58 -3.45 0.79
O -0.41 1.90 -1.30
O -1.58 0.73 0.22
C 1.44 -2.24 1.32
F 1.60 -2.36 2.64
H -0.67 -2.29 1.42
C 0.26 -0.31 -0.96
F 2.46 -1.49 0.86
H -2.28 2.80 -1.19
H -1.11 3.33 0.04
H -0.89 3.83 -1.66
H 0.03 -0.66 1.51

Structure: COC(=O)COCC(F)(F)F